Calculated reaction enthalpies from bond strengths (gas phase, 298.15 K, bond dissociation enthalpies in kJ/mol, machine-learned potential, ±3 kJ/mol)

CSc1cc2nc(CO)ccc2cn1 + ClCl → Cl + CSc1ncc2ccc(CO)nc2c1Cl: ΔH -115 kJ/mol
  broken: H-C in CSc1cc2nc(CO)ccc2cn1 484, Cl-Cl in ClCl 242
  formed: H-Cl in Cl 431, C-Cl in CSc1ncc2ccc(CO)nc2c1Cl 410

CSc1ccc(C(OC(F)(F)F)c2ccccc2)cc1 + [H][H] → FC(F)(F)OC(c1ccccc1)c1ccccc1 + CS: ΔH -35 kJ/mol
  broken: C-S in CSc1ccc(C(OC(F)(F)F)c2ccccc2)cc1 363, H-H in [H][H] 435
  formed: C-H in FC(F)(F)OC(c1ccccc1)c1ccccc1 473, S-H in CS 360